Geometry (calculated, gas phase, Å, at the energy minimum)

NC(=O)CC(=O)C(=O)CC(F)(F)F, C6H6F3NO3:

Rotational constants (GHz): 1.539, 0.425, 0.391

19
C6H6F3NO3
H 2.391 1.135 0.072
C -0.427 -1.884 -0.549
H -3.143 -2.013 1.420
H -0.954 -1.701 -1.487
H 1.133 1.257 1.292
C 0.768 -0.972 -0.448
C 0.456 0.522 -0.566
N -2.507 -2.220 0.671
O -0.983 -0.758 1.477
F -0.031 3.334 0.205
O -0.434 0.881 -1.297
O 1.906 -1.350 -0.314
F 1.449 3.157 -1.354
F 2.053 3.608 0.663
C -1.331 -1.560 0.626
C 1.193 2.888 -0.071
C 1.354 1.424 0.237
H -0.095 -2.920 -0.510
H -2.798 -2.830 -0.068

NC(=O)CC(=O)C(=O)CCCl, C6H8ClNO3:

Rotational constants (GHz): 1.877, 0.419, 0.390

19
C6H8ClNO3
H -2.061 -3.269 -1.016
H -0.928 -1.321 -2.493
H 0.247 3.035 1.802
O 0.464 -1.829 0.217
O 0.606 0.690 -2.203
O -1.161 0.938 0.666
C -0.982 -0.956 -1.470
H 1.913 0.760 0.590
H 1.507 2.243 -0.238
C -0.115 0.915 0.057
C 1.160 1.548 0.528
H -2.010 -0.672 -1.237
C -0.080 0.242 -1.316
C -0.512 -2.014 -0.489
H -0.970 -3.874 0.184
Cl 2.514 2.957 2.400
N -1.229 -3.159 -0.471
C 0.975 2.233 1.862
H 0.663 1.532 2.628

NC(=O)CC(=O)C(=O)COc1ccccc1, C11H11NO4:

Rotational constants (GHz): 0.945, 0.333, 0.269

27
C11H11NO4
H 0.963 5.065 0.475
O 0.811 -3.379 1.379
C 0.060 -3.261 -0.902
O -1.613 -1.640 -0.385
H -2.549 -2.090 -2.656
H 0.780 -3.169 -1.716
C 0.789 1.726 0.983
C 1.115 -0.530 1.628
H -0.896 0.479 0.434
H -1.311 4.647 -0.429
C 0.665 -2.728 0.373
C 1.136 -1.274 0.314
C -1.227 2.539 -0.032
C 0.554 4.064 0.472
C 1.309 3.020 0.981
C -1.174 -2.432 -1.203
H -2.212 2.340 -0.428
C -0.479 1.475 0.472
H -1.327 -3.233 -3.093
O 1.528 -0.816 -0.731
N -1.756 -2.650 -2.402
H -0.206 -4.307 -0.764
H 0.097 -0.566 2.030
C -0.723 3.831 -0.035
H 1.757 -1.065 2.328
O 1.609 0.774 1.527
H 2.299 3.181 1.380